Bonds broken and formed, computed (gas phase, 298.15 K, bond dissociation enthalpies in kcal/mol, machine-learned potential, ±0.6 kcal/mol)

OCCc1ccc(C2CCC2)o1 + Cl -> OCCc1oc(C2CCC2)cc1Cl + [H][H]; broken C-H in OCCc1ccc(C2CCC2)o1 119.7, Cl-H in Cl 103.0; formed C-Cl in OCCc1oc(C2CCC2)cc1Cl 101.4, H-H in [H][H] 104.1; ΔH 222.7 - 205.5 = 17.2 kcal/mol